# Computed enthalpies of homolysis of CSc1cc(CN)no1 (isolated molecules, 298.15 K, ±2 kJ/mol)

bond	radicals formed	enthalpy of homolysis (kJ/mol)
C-H	CSc1[c]c(CN)no1 + hydrogen atom, [H]	510
C-C	CSc1c[c]no1 + [CH2]N	423
N-H	CSc1cc(C[NH])no1 + hydrogen atom, [H]	421
C-H	[CH2]Sc1cc(CN)no1 + hydrogen atom, [H]	400
C-S	C[S] + NCc1c[c]on1	385
C-H	CSc1cc([CH]N)no1 + hydrogen atom, [H]	349
C-N	[CH2]c1cc(SC)on1 + amino radical, [NH2]	321
C-S	methyl radical, [CH3] + NCc1cc([S])on1	275